**Conformers, computed (gas phase, atoms numbered as in the SMILES, hydrogens last, from a machine-learned potential, ±0.004 eV)**

CC(C)[C@@]12CCS[C@@H]1N[C@@H](O)SC2

conformer	shape	energy above the lowest (eV)
1	C1-C2-C4-C5 180°; N9-C10-O11-H28 66°	0.000
2	C1-C2-C4-C5 -46°; N9-C10-O11-H28 61°	0.102
3	C1-C2-C4-C5 75°; N9-C10-O11-H28 -51°	0.107
4	C1-C2-C4-C5 172°; N9-C10-O11-H28 -61°	0.113
5	C1-C2-C4-C5 68°; N9-C10-O11-H28 -64°	0.139

CC(C)[C@@]12CCS[C@@H]1N[C@H](O)SC2

conformer	shape	energy above the lowest (eV)
1	C1-C2-C4-C5 -73°; N9-C10-O11-H28 -54°; C2 on C4 axial; C5 on C4 equatorial; S7 on C8 axial; O11 on C10 axial	0.000
2	C1-C2-C4-C5 176°; N9-C10-O11-H28 41°	0.087
3	C1-C2-C4-C5 76°; N9-C10-O11-H28 -46°; C2 on C4 axial; C5 on C4 equatorial; S7 on C8 axial; O11 on C10 axial	0.119
4	C1-C2-C4-C5 63°; N9-C10-O11-H28 -56°	0.123
5	C1-C2-C4-C5 174°; N9-C10-O11-H28 -162°	0.168

CC(C)[C@@]12CCS[C@H]1N[C@@H](O)SC2

conformer	shape	energy above the lowest (eV)
1	C1-C2-C4-C5 49°; N9-C10-O11-H28 56°; C2 on C4 axial; C5 on C4 equatorial; S7 on C8 equatorial; O11 on C10 equatorial	0.000
2	C1-C2-C4-C5 -147°; N9-C10-O11-H28 175°; C2 on C4 axial; C5 on C4 equatorial; S7 on C8 equatorial; O11 on C10 equatorial	0.009
3	C1-C2-C4-C5 81°; N9-C10-O11-H28 54°; C2 on C4 axial; C5 on C4 equatorial; S7 on C8 equatorial; O11 on C10 equatorial	0.033
4	C1-C2-C4-C5 171°; N9-C10-O11-H28 177°; C2 on C4 axial; C5 on C4 equatorial; S7 on C8 equatorial; O11 on C10 equatorial	0.093

Cc1ccc(C(=O)O)c([N+](=O)[O-])c1

conformer	shape	energy above the lowest (eV)
1	C4-C5-C6-O7 -42°; C5-C6-O8-H19 179°; C5-C9-N10-O11 -37°	0.000
2	C4-C5-C6-O7 26°; C5-C6-O8-H19 -4°; C5-C9-N10-O11 138°; hydrogen bond O8-H···O12 1.70 Å	0.129
3	C4-C5-C6-O7 93°; C5-C6-O8-H19 -12°; C5-C9-N10-O11 162°	0.215

CS(=O)(=O)[C@@H]1CC(=O)N([N+](=O)[O-])C1

conformer	shape	energy above the lowest (eV)
1	C1-S2-C5-C6 -68°; C7-N9-N10-O11 30°	0.000
2	C1-S2-C5-C6 60°; C7-N9-N10-O11 152°	0.001
3	C1-S2-C5-C6 179°; C7-N9-N10-O11 -152°	0.004
4	C1-S2-C5-C6 -70°; C7-N9-N10-O11 -20°	0.043
5	C1-S2-C5-C6 -175°; C7-N9-N10-O11 -13°	0.046

C=CCC(=S)c1ccncc1

conformer	shape	energy above the lowest (eV)
1	C1-C2-C3-C4 130°; C2-C3-C4-S5 91°; C3-C4-C6-C7 -162°	0.000
2	C1-C2-C3-C4 115°; C2-C3-C4-S5 -114°; C3-C4-C6-C7 -158°	0.006
3	C1-C2-C3-C4 8°; C2-C3-C4-S5 -96°; C3-C4-C6-C7 166°	0.008
4	C1-C2-C3-C4 125°; C2-C3-C4-S5 109°; C3-C4-C6-C7 163°	0.009